Calculated electron affinities of radicals (isolated molecules, 298.15 K, from a machine-learned potential, ±0.4 kcal/mol)

radical	anion	electron affinity (kcal/mol)
CCN=CCC[NH]	CCN=CCC[NH-]	19.8
COCC(N)C[NH]	COCC(N)C[NH-]	22.7
COCC([NH])CN	COCC([NH-])CN	26.7
[CH2]S(=O)(=O)C#CC	[CH2-]S(=O)(=O)C#CC	56.5